# Proton affinities of CCCCC(C)N(C)C, computed (isolated molecules, 298.15 K, ±2 kJ/mol)

| ion formed | atom | proton affinity (kJ/mol) |
| --- | --- | --- |
| CCCCC(C)[NH+](C)C | N | 981 |